Calculated enthalpies of isomers of C13H12F3N3 (gas phase, 298.15 K, ±3 kJ/mol)

isomer: relative enthalpy (kJ/mol)
- CNc1ccccc1/C=C/c1cnn(C(F)(F)F)c1: 88.7
- N#C[C@H]1c2cncnc2[C@H]2[C@@H]1C[C@H](F)C[C@H]2C(F)F: 0.0